# Calculated reaction enthalpies from bond strengths (gas phase, 298.15 K, bond dissociation enthalpies in kJ/mol, from a machine-learned potential, ±2 kJ/mol)

CC(=O)NC1C=CCC1 + chloromethane, CCl → CC(=O)NC1CCC=C1C + hydrogen chloride, Cl: ΔH -49.4 kJ/mol
  broken: C-H in CC(=O)NC1C=CCC1 478.9, C-Cl in chloromethane, CCl 349.7
  formed: C-C in CC(=O)NC1CCC=C1C 446.9, H-Cl in hydrogen chloride, Cl 431.1